Reaction enthalpies from bond strengths (computed, gas phase, 298.15 K, bond dissociation enthalpies in kJ/mol, ±2 kJ/mol)

OCCc1nc(Cl)no1 + chlorine, ClCl -> OC(Cl)Cc1nc(Cl)no1 + hydrogen chloride, Cl
Broken: C-H in OCCc1nc(Cl)no1 399, Cl-Cl in chlorine, ClCl 242
Formed: C-Cl in OC(Cl)Cc1nc(Cl)no1 348, H-Cl in hydrogen chloride, Cl 431
ΔH = 641 - 779 = -138 kJ/mol

OCCc1nccnn1 + hydrogen sulfide, S -> Sc1nccnn1 + ethanol, CCO
Broken: C-C in OCCc1nccnn1 445, S-H in hydrogen sulfide, S 380
Formed: C-S in Sc1nccnn1 368, C-H in ethanol, CCO 426
ΔH = 825 - 794 = 31 kJ/mol